# Computed electron affinities of radicals (isolated molecules, 298.15 K, machine-learned potential, ±2 kJ/mol)

| radical | anion | electron affinity (kJ/mol) |
| --- | --- | --- |
| CC(C)(C)c1cc([NH])[nH]n1 | CC(C)(C)c1cc([NH-])[nH]n1 | 154.2 |
| [CH2]S(=O)c1cc(C(C)=O)[nH]n1 | [CH2-]S(=O)c1cc(C(C)=O)[nH]n1 | 195.6 |
| CC(C)(C)c1cc([S])n[nH]1 | CC(C)(C)c1cc([S-])n[nH]1 | 201.8 |
| CC(C)(C)C1=N[N]C(N)=C1 | CC(C)(C)c1cc(N)[n-]n1 | 211.3 |
| CC(C)(C)c1cc([S])[nH]n1 | CC(C)(C)c1cc([S-])[nH]n1 | 239.1 |
| [CH2]C(=O)c1cc(S(C)=O)n[nH]1 | [CH2-]C(=O)c1cc(S(C)=O)n[nH]1 | 258.9 |
| CC(C)(C)C1=N[N]C(S)=C1 | CC(C)(C)c1cc(S)[n-]n1 | 265.6 |
| CC(C)(C)C1=CC(S)=N[N]1 | CC(C)(C)c1cc(S)n[n-]1 | 265.6 |
| CC(C)(C)C1=N[N]C=C1 | CC(C)(C)c1cc[n-]n1 | 275.2 |
| CC(C)(C)C1=CC(c2ccccc2)=N[N]1 | CC(C)(C)c1cc(-c2ccccc2)n[n-]1 | 277.4 |
| CC(C)(C)C1=N[N]C(Cc2ccccc2)=C1 | CC(C)(C)c1cc(Cc2ccccc2)[n-]n1 | 281.5 |
| CC(C)(C)C1=N[N]C(C=O)=C1 | CC(C)(C)c1cc(C=O)[n-]n1 | 343.4 |
| CC(=O)C1=CC(S(C)=O)=N[N]1 | CC(=O)c1cc(S(C)=O)n[n-]1 | 386.3 |